**Conformers (computed, isolated molecules, atoms numbered as in the SMILES, hydrogens last, ±0.004 eV)**

c1snc2c1CC[C@@H]1CCCC[C@@H]1C2

conformer: shape, relative energy (eV)
1: C7 on C8 equatorial; C14 on C13 axial, 0.000
2: C7 on C8 axial; C14 on C13 equatorial, 0.055
3: differs in other angles, 0.226

COC(=O)CC(=S)CCO

1: C1-O2-C3-O4 -1°; O2-C3-C5-C6 -121°; C3-C5-C6-S7 62°; C5-C6-C8-C9 78°; C6-C8-C9-O10 -67°; hydrogen bond O10-H···O4 1.90 Å, 0.000
2: C1-O2-C3-O4 0°; O2-C3-C5-C6 178°; C3-C5-C6-S7 -115°; C5-C6-C8-C9 95°; C6-C8-C9-O10 -62°, 0.076
3: C1-O2-C3-O4 0°; O2-C3-C5-C6 175°; C3-C5-C6-S7 -123°; C5-C6-C8-C9 41°; C6-C8-C9-O10 52°, 0.089
4: C1-O2-C3-O4 0°; O2-C3-C5-C6 173°; C3-C5-C6-S7 95°; C5-C6-C8-C9 59°; C6-C8-C9-O10 -73°, 0.100

C=C[C@@H](O/C=C/C(C)=O)C1CCC1

1: C1-C2-C3-O4 123°; C2-C3-O4-C5 -71°; C3-O4-C5-C6 175°; C5-C6-C7-C8 -1°; C2-C3-C10-C11 67°, 0.000
2: C1-C2-C3-O4 123°; C2-C3-O4-C5 -73°; C3-O4-C5-C6 176°; C5-C6-C7-C8 178°; C2-C3-C10-C11 171°, 0.005
3: C1-C2-C3-O4 -9°; C2-C3-O4-C5 -81°; C3-O4-C5-C6 4°; C5-C6-C7-C8 -1°; C2-C3-C10-C11 170°, 0.012
4: C1-C2-C3-O4 128°; C2-C3-O4-C5 -78°; C3-O4-C5-C6 -1°; C5-C6-C7-C8 -2°; C2-C3-C10-C11 -72°, 0.019

C=C[C@@H](O/C=C\C(C)=O)C1CCC1

1: C1-C2-C3-O4 -6°; C2-C3-O4-C5 -79°; C3-O4-C5-C6 177°; C5-C6-C7-C8 -1°; C2-C3-C10-C11 -69°, 0.000
2: C1-C2-C3-O4 125°; C2-C3-O4-C5 -70°; C3-O4-C5-C6 -178°; C5-C6-C7-C8 -1°; C2-C3-C10-C11 174°, 0.006
3: C1-C2-C3-O4 124°; C2-C3-O4-C5 -70°; C3-O4-C5-C6 -177°; C5-C6-C7-C8 0°; C2-C3-C10-C11 74°, 0.029
4: C1-C2-C3-O4 128°; C2-C3-O4-C5 -68°; C3-O4-C5-C6 179°; C5-C6-C7-C8 0°; C2-C3-C10-C11 58°, 0.053

CC(C)(C)c1ccc(OP(=O)(O)O)cc1

1: C1-C2-C5-C6 1°; C7-C8-O9-P10 60°; C8-O9-P10-O11 -61°; O9-P10-O12-H27 -147°; O9-P10-O13-H28 112°, 0.000
2: C1-C2-C5-C6 59°; C7-C8-O9-P10 -59°; C8-O9-P10-O11 61°; O9-P10-O12-H27 -114°; O9-P10-O13-H28 147°, 0.000
3: C1-C2-C5-C6 -180°; C7-C8-O9-P10 124°; C8-O9-P10-O11 59°; O9-P10-O12-H27 141°; O9-P10-O13-H28 47°, 0.034
4: C1-C2-C5-C6 59°; C7-C8-O9-P10 143°; C8-O9-P10-O11 61°; O9-P10-O12-H27 -122°; O9-P10-O13-H28 -48°, 0.062

COc1ccc([C@@H]2N[C@H]2C(F)(F)F)cc1

1: C1-O2-C3-C4 1°; C5-C6-C7-N8 -166°; N8-C9-C10-F11 158°, 0.000
2: C1-O2-C3-C4 178°; C5-C6-C7-N8 -169°; N8-C9-C10-F11 37°, 0.000
3: C1-O2-C3-C4 0°; C5-C6-C7-N8 37°; N8-C9-C10-F11 162°, 0.042
4: C1-O2-C3-C4 -1°; C5-C6-C7-N8 -68°; N8-C9-C10-F11 162°, 0.067